## Reaction energies, calculated (gas phase, 298.15 K, ±0.04 eV)

reaction	type	reaction enthalpy (eV)	Gibbs energy of reaction (eV)
COc1cccc(C(=O)NCF)c1[N+](=O)[O-] + O ⇌ COc1cccc(C(=O)NCF)c1 + O[N+](=O)[O-]	reverse of the nitration of the aromatic ring with nitric acid	0.957	0.895